Heats of reaction (calculated, isolated molecules, 298.15 K, ±2 kJ/mol)

reaction: type | heat of reaction (kJ/mol) | ΔG (kJ/mol) | log10 K
CC(=O)N(C)CCC#N + water, O ⇌ CC(=O)N(C)CCC(N)=O: addition of water to the C≡N bond | -78 | -27 | 4.8
CC(=O)N(C)CCC#N + chlorine, ClCl ⇌ CN(CCC#N)C(=O)CCl + hydrogen chloride, Cl: chlorination of a saturated carbon | -102 | -98 | 17.2
CCC=NCOC + chlorine, ClCl ⇌ COCN=CC(C)Cl + hydrogen chloride, Cl: chlorination of a saturated carbon | -124 | -122 | 21.4
CCC=NCOC + methane, C ⇌ C=NCOC + propane, CCC: exchange of groups with methane | 35 | 30 | -5.3
CCCC(C)C + methane, C ⇌ ethane, CC + pentane, CCCCC: exchange of groups with methane | 16 | 14 | -2.4
CCCC(C)C + methane, C ⇌ propane, CCC + butane, CCCC: exchange of groups with methane | 16 | 11 | -2.0
C#CCC=CCC#CC + chlorine, ClCl ⇌ C#CCC=CCC#CCCl + hydrogen chloride, Cl: chlorination of a saturated carbon | -103 | -99 | 17.3
C#CCC=CCC#CC + water, O ⇌ C#CCC(O)CCC#CC: addition of water to the C=C bond | -51 | -4 | 0.7
C#CCC1CCC(N)C1 + hydrogen, [H][H] ⇌ C=CCC1CCC(N)C1: hydrogenation of the C#C bond to C=C | -165 | -128 | 22.4
C#CCC1CCC(N)C1 + methane, C ⇌ acetylene, C#C + CCC1CCC(N)C1: exchange of groups with methane | 34 | 34 | -6.0
N=C(Br)CC(F)(F)F + hydrogen, [H][H] ⇌ NC(Br)CC(F)(F)F: hydrogenation of the C=N bond | -106 | -70 | 12.2
N=C(Br)CC(F)(F)F + methane, C ⇌ CCC(=N)Br + fluoroform, FC(F)F: exchange of groups with methane | 17 | 9 | -1.5
O=C(O)COCS + methane, C ⇌ CCOCS + formic acid, O=CO: exchange of groups with methane | 26 | 17 | -3.0
O=C(O)COCS + chlorine, ClCl ⇌ O=C(O)C(Cl)OCS + hydrogen chloride, Cl: chlorination of a saturated carbon | -113 | -111 | 19.4
CNC(=O)NC + water, O ⇌ methylamine, CN + CNC(=O)O: hydrolysis of the C(=O)-N bond | 14 | 6 | -1.1
CNC(=O)NC + chlorine, ClCl ⇌ CNC(=O)NCCl + hydrogen chloride, Cl: chlorination of a saturated carbon | -130 | -128 | 22.3